# Computed isomers of C9H15P (isolated molecules, 298.15 K, ±0.02 eV)

| isomer | relative enthalpy (eV) |
| --- | --- |
| C=C(C)C=C=CCP(C)C | 0.000 |
| C=CCC=C=CCP(C)C | 0.331 |